**Proton affinities (calculated, gas phase, 298.15 K, from a machine-learned potential, ±3 kJ/mol)**

CC(C)(C)c1ccc(C(=O)O)c(N=CC2Cc3nnsc3C2)c1

ion formed: atom | proton affinity (kJ/mol)
- CC(C)(C)c1ccc(C(=O)O)c([NH+]=CC2Cc3nnsc3C2)c1: N | 956
- CC(C)(C)c1ccc(C(=O)O)c(N=CC2Cc3[nH+]nsc3C2)c1: N | 940
- CC(C)(C)c1ccc(C(=O)O)c(N=CC2Cc3n[nH+]sc3C2)c1: N | 923

CC(C)(C)c1ccc(CC(=O)c2cnc[nH]2)cc1

- CC(C)(C)c1ccc(CC(=O)c2c[nH+]c[nH]2)cc1: N | 949
- CC(C)(C)c1ccc(CC(=[OH+])c2cnc[nH]2)cc1: O | 892

CC(C)(C)c1ccc(O)c2oc(CC(=O)c3cccnc3)nc12

- CC(C)(C)c1ccc(O)c2oc(CC(=O)c3cccnc3)[nH+]c12: N | 948
- CC(C)(C)c1ccc(O)c2oc(CC(=O)c3ccc[nH+]c3)nc12: N | 932

CC(C)(C)c1ccc2c(B(O)O)cccc2c1

- CC(C)(C)c1ccc2c(B(O)[OH2+])cccc2c1: O | 760

CC(C)(C)c1cccc(N=Cc2ccc3n[nH]nc3c2)c1

- CC(C)(C)c1cccc([NH+]=Cc2ccc3n[nH]nc3c2)c1: N | 958
- CC(C)(C)c1cccc(N=Cc2ccc3n[nH][nH+]c3c2)c1: N | 868
- CC(C)(C)c1cccc(N=Cc2ccc3[nH+][nH]nc3c2)c1: N | 865

CC(C)(C)c1cccc(N=Cc2nnno2)c1

- CC(C)(C)c1cccc([NH+]=Cc2nnno2)c1: N | 882
- CC(C)(C)c1cccc(N=Cc2[nH+]nno2)c1: N | 835
- CC(C)(C)c1cccc(N=Cc2n[nH+]no2)c1: N | 797
- CC(C)(C)c1cccc(N=Cc2nn[nH+]o2)c1: N | 761